## Tautomers, computed (gas phase, 298.15 K, ±2 kJ/mol)

| tautomer A | tautomer B | ΔH (A to B) (kJ/mol) | ΔG (A to B) (kJ/mol) | B at equilibrium (%) |
| --- | --- | --- | --- | --- |
| COC(=O)c1cc(NC(C)=O)[nH]n1 | COC(=O)C1=NN=C(N=C(C)O)C1 | 94 | 96 | <1 |
| COC(=O)c1cc(NC(C)=O)[nH]n1 | C=C(O)Nc1cc(C(=O)OC)n[nH]1 | 113 | 114 | <1 |
| COC(=O)c1cc(NC(C)=O)[nH]n1 | COC(=O)c1cc(=NC(C)=O)[nH][nH]1 | 73 | 73 | <1 |
| COC(=O)c1cc(NC(C)=O)[nH]n1 | COC(=O)C1C=C(N=C(C)O)N=N1 | 153 | 155 | <1 |
| COC(=O)c1cc(O)[nH]n1 | COC(=O)C1C=C(O)N=N1 | 108 | 108 | <1 |
| COC(=O)c1cc(O)[nH]n1 | COC(=O)C1=NNC(=O)C1 | -6 | -7 | 94 |
| COC(=O)c1cc(O)[nH]n1 | COC(O)=C1C=C(O)N=N1 | 107 | 110 | <1 |
| COC(=O)c1cc(O)[nH]n1 | COC(O)=C1CC(=O)N=N1 | 122 | 123 | <1 |